**Conformers, computed (gas phase, atoms numbered as in the SMILES, hydrogens last, ±0.4 kJ/mol)**

**CC(=O)NC/C=C/c1cccc(Cl)c1**

| conformer | shape | energy above the lowest (kJ/mol) |
| --- | --- | --- |
| 1 | C1-C2-N4-C5 175°; C2-N4-C5-C6 -80°; N4-C5-C6-C7 -122°; C6-C7-C8-C9 -8° | 0.00 |
| 2 | C1-C2-N4-C5 174°; C2-N4-C5-C6 -84°; N4-C5-C6-C7 -122°; C6-C7-C8-C9 180° | 0.18 |
| 3 | C1-C2-N4-C5 175°; C2-N4-C5-C6 -86°; N4-C5-C6-C7 -120°; C6-C7-C8-C9 172° | 0.21 |
| 4 | C1-C2-N4-C5 179°; C2-N4-C5-C6 -121°; N4-C5-C6-C7 -121°; C6-C7-C8-C9 178° | 0.43 |
| 5 | C1-C2-N4-C5 -178°; C2-N4-C5-C6 83°; N4-C5-C6-C7 -108°; C6-C7-C8-C9 -175° | 2.56 |

**CC(=O)NC/C=C\c1cccc(Cl)c1**

| conformer | shape | energy above the lowest (kJ/mol) |
| --- | --- | --- |
| 1 | C1-C2-N4-C5 176°; C2-N4-C5-C6 -133°; N4-C5-C6-C7 43°; C6-C7-C8-C9 35° | 0.00 |
| 2 | C1-C2-N4-C5 178°; C2-N4-C5-C6 -77°; N4-C5-C6-C7 -112°; C6-C7-C8-C9 -134° | 2.34 |
| 3 | C1-C2-N4-C5 178°; C2-N4-C5-C6 -162°; N4-C5-C6-C7 -98°; C6-C7-C8-C9 -148° | 2.38 |
| 4 | C1-C2-N4-C5 -179°; C2-N4-C5-C6 167°; N4-C5-C6-C7 97°; C6-C7-C8-C9 -33° | 2.49 |
| 5 | C1-C2-N4-C5 179°; C2-N4-C5-C6 179°; N4-C5-C6-C7 -97°; C6-C7-C8-C9 33° | 2.52 |

**CC(=O)NC/C=C/c1cccc(O)c1**

| conformer | shape | energy above the lowest (kJ/mol) |
| --- | --- | --- |
| 1 | C1-C2-N4-C5 174°; C2-N4-C5-C6 -78°; N4-C5-C6-C7 -122°; C6-C7-C8-C9 -169°; C11-C12-O13-H26 -180° | 0.00 |
| 2 | C1-C2-N4-C5 -172°; C2-N4-C5-C6 81°; N4-C5-C6-C7 120°; C6-C7-C8-C9 170°; C11-C12-O13-H26 179° | 0.06 |
| 3 | C1-C2-N4-C5 173°; C2-N4-C5-C6 -86°; N4-C5-C6-C7 -119°; C6-C7-C8-C9 6°; C11-C12-O13-H26 0° | 0.73 |
| 4 | C1-C2-N4-C5 -175°; C2-N4-C5-C6 86°; N4-C5-C6-C7 120°; C6-C7-C8-C9 4°; C11-C12-O13-H26 -1° | 0.82 |
| 5 | C1-C2-N4-C5 175°; C2-N4-C5-C6 -85°; N4-C5-C6-C7 -121°; C6-C7-C8-C9 -4°; C11-C12-O13-H26 179° | 1.56 |

**CC(=O)NC/C=C\c1cccc(O)c1**

| conformer | shape | energy above the lowest (kJ/mol) |
| --- | --- | --- |
| 1 | C1-C2-N4-C5 179°; C2-N4-C5-C6 128°; N4-C5-C6-C7 -104°; C6-C7-C8-C9 -140°; C11-C12-O13-H26 158°; hydrogen bond O13-H···O3 2.10 Å | 0.00 |
| 2 | C1-C2-N4-C5 179°; C2-N4-C5-C6 -87°; N4-C5-C6-C7 -135°; C6-C7-C8-C9 -41°; C11-C12-O13-H26 -179° | 11.74 |
| 3 | C1-C2-N4-C5 -178°; C2-N4-C5-C6 90°; N4-C5-C6-C7 136°; C6-C7-C8-C9 -141°; C11-C12-O13-H26 -1° | 11.91 |
| 4 | C1-C2-N4-C5 -178°; C2-N4-C5-C6 94°; N4-C5-C6-C7 -130°; C6-C7-C8-C9 44°; C11-C12-O13-H26 1° | 13.38 |
| 5 | C1-C2-N4-C5 178°; C2-N4-C5-C6 -80°; N4-C5-C6-C7 -116°; C6-C7-C8-C9 50°; C11-C12-O13-H26 -180° | 14.56 |

**CC(=O)NC/C=C/c1cccc(S)c1**

| conformer | shape | energy above the lowest (kJ/mol) |
| --- | --- | --- |
| 1 | C1-C2-N4-C5 175°; C2-N4-C5-C6 -82°; N4-C5-C6-C7 -122°; C6-C7-C8-C9 -166°; C11-C12-S13-H26 177° | 0.00 |
| 2 | C1-C2-N4-C5 174°; C2-N4-C5-C6 -85°; N4-C5-C6-C7 -120°; C6-C7-C8-C9 11°; C11-C12-S13-H26 -175° | 0.42 |
| 3 | C1-C2-N4-C5 178°; C2-N4-C5-C6 -94°; N4-C5-C6-C7 -122°; C6-C7-C8-C9 167°; C11-C12-S13-H26 -177° | 0.51 |
| 4 | C1-C2-N4-C5 175°; C2-N4-C5-C6 -84°; N4-C5-C6-C7 -121°; C6-C7-C8-C9 -9°; C11-C12-S13-H26 173° | 0.56 |
| 5 | C1-C2-N4-C5 -175°; C2-N4-C5-C6 90°; N4-C5-C6-C7 121°; C6-C7-C8-C9 -168°; C11-C12-S13-H26 -8° | 0.70 |

**CC(=O)NC/C=C\c1cccc(S)c1**

| conformer | shape | energy above the lowest (kJ/mol) |
| --- | --- | --- |
| 1 | C1-C2-N4-C5 -173°; C2-N4-C5-C6 129°; N4-C5-C6-C7 -45°; C6-C7-C8-C9 149°; C11-C12-S13-H26 -155° | 0.00 |
| 2 | C1-C2-N4-C5 178°; C2-N4-C5-C6 -120°; N4-C5-C6-C7 113°; C6-C7-C8-C9 144°; C11-C12-S13-H26 -165° | 4.84 |
| 3 | C1-C2-N4-C5 176°; C2-N4-C5-C6 -85°; N4-C5-C6-C7 -134°; C6-C7-C8-C9 -41°; C11-C12-S13-H26 0° | 12.80 |
| 4 | C1-C2-N4-C5 179°; C2-N4-C5-C6 104°; N4-C5-C6-C7 137°; C6-C7-C8-C9 -141°; C11-C12-S13-H26 -179° | 12.82 |
| 5 | C1-C2-N4-C5 176°; C2-N4-C5-C6 -89°; N4-C5-C6-C7 131°; C6-C7-C8-C9 -45°; C11-C12-S13-H26 -12° | 13.29 |